Reaction energies, calculated (gas phase, 298.15 K, from a machine-learned potential, ±3 kJ/mol)

reaction: type; ΔH (kJ/mol)
- COC(=O)CC=CC(=O)CNC(C)=O + CO (methanol) ⇌ COC(=O)CC=CC(O)(CNC(C)=O)OC: addition of methanol to the carbonyl group; -31
- COC(=O)CC=CC(=O)CNC(C)=O + O (water) ⇌ COC(=O)CC(O)CC(=O)CNC(C)=O: addition of water to the C=C bond; -50
- COC(=O)CC=CC(=O)CNC(C)=O + O (water) ⇌ CC(=O)NCC(=O)C=CCC(=O)O + CO (methanol): hydrolysis of the C(=O)-O bond; 22
- COC(=O)CC=CC(=O)CNC(C)=O + C (methane) ⇌ CCNC(C)=O + COC(=O)CC=CC=O: exchange of groups with methane; 39
- COC(=O)CC=CC(=O)COC(C)=O + [H][H] (hydrogen) ⇌ COC(=O)CC=CC(O)COC(C)=O: hydrogenation of the C=O bond; -63
- COC(=O)CC=CC(=O)COC(C)=O + BrBr (bromine) ⇌ COC(=O)CC(Br)C(Br)C(=O)COC(C)=O: addition of bromine to the C=C bond; -109
- COC(=O)CC=CC(=O)COC(C)=O + Cl (hydrogen chloride) ⇌ COC(=O)CCC(Cl)C(=O)COC(C)=O: addition of hydrogen chloride to the C=C bond; -60
- COC(=O)CC=CC(=O)COC(C)=O + C#N (hydrogen cyanide) ⇌ COC(=O)CC=CC(O)(C#N)COC(C)=O: addition of hydrogen cyanide to the carbonyl group; -45
- COC(=O)CC=CC(=O)CS + O (water) ⇌ CO (methanol) + O=C(O)CC=CC(=O)CS: hydrolysis of the C(=O)-O bond; 21
- COC(=O)CC=CC(=O)CS + [H][H] (hydrogen) ⇌ COC(=O)CC=CC(O)CS: hydrogenation of the C=O bond; -57
- COC(=O)CC=CC(=O)CS + Cl (hydrogen chloride) ⇌ COC(=O)CC(Cl)CC(=O)CS: addition of hydrogen chloride to the C=C bond; -62
- COC(=O)CC=CC(=O)CS + NO (hydroxylamine) ⇌ COC(=O)CC=CC(CS)=NO + O (water): oxime formation; -53
- COC(=O)CC=CC(=O)CS(C)(=O)=O + C=CC=C (1,3-butadiene) ⇌ COC(=O)CC1CC=CCC1C(=O)CS(C)(=O)=O: Diels-Alder reaction with 1,3-butadiene; -157
- COC(=O)CC=CC(=O)CS(C)(=O)=O + Cl (hydrogen chloride) ⇌ COC(=O)CC(Cl)CC(=O)CS(C)(=O)=O: addition of hydrogen chloride to the C=C bond; -59
- COC(=O)CC=CC(=O)CS(C)(=O)=O + C (methane) ⇌ CC=CC(=O)CS(C)(=O)=O + COC(C)=O (methyl acetate): exchange of groups with methane; 4
- COC(=O)CC=CC(=O)CS(C)(=O)=O + [H][H] (hydrogen) ⇌ COC(=O)CC=CC(O)CS(C)(=O)=O: hydrogenation of the C=O bond; -58
- COC(=O)CC=CC(=O)CSC + Cl (hydrogen chloride) ⇌ COC(=O)CC(Cl)CC(=O)CSC: addition of hydrogen chloride to the C=C bond; -63
- COC(=O)CC=CC(=O)CSC + O (water) ⇌ CO (methanol) + CSCC(=O)C=CCC(=O)O: hydrolysis of the C(=O)-O bond; 21
- COC(=O)CC=CC(=O)CSC + Br (hydrogen bromide) ⇌ COC(=O)CC(Br)CC(=O)CSC: addition of hydrogen bromide to the C=C bond; -69
- COC(=O)CC=CC(=O)CSC + C (methane) ⇌ CCC=CC(=O)CSC + COC=O (methyl formate): exchange of groups with methane; 33
- COC(=O)CC=CC(=O)C[N+](=O)[O-] + Cl (hydrogen chloride) ⇌ COC(=O)CCC(Cl)C(=O)C[N+](=O)[O-]: addition of hydrogen chloride to the C=C bond; -52
- COC(=O)CC=CC(=O)C[N+](=O)[O-] + C=CC=C (1,3-butadiene) ⇌ COC(=O)CC1CC=CCC1C(=O)C[N+](=O)[O-]: Diels-Alder reaction with 1,3-butadiene; -172
- COC(=O)CC=CC(=O)C[N+](=O)[O-] + C (methane) ⇌ COC(=O)CC=CC(C)=O + C[N+](=O)[O-] (nitromethane): exchange of groups with methane; -5
- COC(=O)CC=CC(=O)C[N+](=O)[O-] + C#N (hydrogen cyanide) ⇌ COC(=O)CC=CC(O)(C#N)C[N+](=O)[O-]: addition of hydrogen cyanide to the carbonyl group; -42
- COCC(=O)C=CCC(=O)OC + C#N (hydrogen cyanide) ⇌ COCC(O)(C#N)C=CCC(=O)OC: addition of hydrogen cyanide to the carbonyl group; -48
- COCC(=O)C=CCC(=O)OC + O (water) ⇌ CO (methanol) + COCC(=O)C=CCC(=O)O: hydrolysis of the C(=O)-O bond; 21
- COCC(=O)C=CCC(=O)OC + C=CC=C (1,3-butadiene) ⇌ COCC(=O)C1CC=CCC1CC(=O)OC: Diels-Alder reaction with 1,3-butadiene; -167
- COCC(=O)C=CCC(=O)OC + O (water) ⇌ COCC(=O)C(O)CCC(=O)OC: addition of water to the C=C bond; -45
- COCC(=O)C=CCC(C)=O + C#N (hydrogen cyanide) ⇌ COCC(=O)C=CCC(C)(O)C#N: addition of hydrogen cyanide to the carbonyl group; -45
- COCC(=O)C=CCC(C)=O + Br (hydrogen bromide) ⇌ COCC(=O)C(Br)CCC(C)=O: addition of hydrogen bromide to the C=C bond; -61
- COCC(=O)C=CCC(C)=O + [H][H] (hydrogen) ⇌ COCC(=O)CCCC(C)=O: hydrogenation of the C=C bond; -122
- COCC(=O)C=CCC(C)=O + C#N (hydrogen cyanide) ⇌ COCC(O)(C#N)C=CCC(C)=O: addition of hydrogen cyanide to the carbonyl group; -46
- COCC(=O)C=CCC(F)(F)F + C=CC=C (1,3-butadiene) ⇌ COCC(=O)C1CC=CCC1CC(F)(F)F: Diels-Alder reaction with 1,3-butadiene; -166
- COCC(=O)C=CCC(F)(F)F + Br (hydrogen bromide) ⇌ COCC(=O)C(Br)CCC(F)(F)F: addition of hydrogen bromide to the C=C bond; -65
- COCC(=O)C=CCC(F)(F)F + C (methane) ⇌ C=CCC(F)(F)F + COCC(C)=O: exchange of groups with methane; 17
- COCC(=O)C=CCC(F)(F)F + O (water) ⇌ COCC(O)(O)C=CCC(F)(F)F: hydration of the carbonyl group; -20
- COCC(=O)C=CCC(N)=O + C (methane) ⇌ CC=CCC(N)=O + COCC=O: exchange of groups with methane; 48
- COCC(=O)C=CCC(N)=O + Cl (hydrogen chloride) ⇌ COCC(=O)C(Cl)CCC(N)=O: addition of hydrogen chloride to the C=C bond; -49
- COCC(=O)C=CCC(N)=O + [H][H] (hydrogen) ⇌ COCC(O)C=CCC(N)=O: hydrogenation of the C=O bond; -62
- COCC(=O)C=CCC(N)=O + CN (methylamine) ⇌ CN=C(C=CCC(N)=O)COC + O (water): imine formation with methylamine; -6
- COCC(=O)C=CCC=O + [H][H] (hydrogen) ⇌ COCC(=O)C=CCCO: hydrogenation of the C=O bond; -77
- COCC(=O)C=CCC=O + C#N (hydrogen cyanide) ⇌ COCC(=O)C=CCC(O)C#N: addition of hydrogen cyanide to the carbonyl group; -63
- COCC(=O)C=CCC=O + ClCl (chlorine) ⇌ COC(Cl)C(=O)C=CCC=O + Cl (hydrogen chloride): chlorination of a saturated carbon; -133
- COCC(=O)C=CCC=O + O (water) ⇌ COCC(=O)CC(O)CC=O: addition of water to the C=C bond; -51
- COCC(=O)C=CCCO ⇌ COCC(=O)C=CCC=O + [H][H] (hydrogen): loss of hydrogen from the alcohol; 77
- COCC(=O)C=CCCO + C (methane) ⇌ CC=CCCO + COCC=O: exchange of groups with methane; 42
- COCC(=O)C=CCCO + ClCl (chlorine) ⇌ COCC(=O)C=CC(Cl)CO + Cl (hydrogen chloride): chlorination of a saturated carbon; -125
- COCC(=O)C=CCCO + O (water) ⇌ COCC(O)(O)C=CCCO: hydration of the carbonyl group; -18